# Vibrations (computed, gas phase, harmonic)

## Nc1cocc1-c1ccccc1, C10H9NO

Vibrational wavenumbers, cm⁻¹: 56, 98, 125, 226, 258, 283, 331, 374, 414, 474, 532, 599, 624, 660, 663, 703, 713, 716, 772, 790, 805, 866, 886, 939, 994, 1008, 1012, 1026, 1058, 1074, 1099, 1114, 1173, 1201, 1215, 1258, 1273, 1314, 1351, 1357, 1439, 1484, 1526, 1597, 1622, 1648, 1660, 1682, 3177, 3182, 3191, 3198, 3208, 3276, 3286, 3534, 3632
Zero-point energy: 4.574 eV
Entropy at 298.15 K (vibrations below 60 cm^-1 counted as 60): 404.7 J/(mol K)
Rotational constants (GHz): 2.213, 0.625, 0.511

## Nc1cocc1C(F)(F)F, C5H4F3NO

Vibrational wavenumbers, cm⁻¹: 45, 139, 148, 232, 284, 304, 376, 423, 468, 563, 588, 603, 677, 681, 710, 754, 765, 830, 892, 1073, 1076, 1121, 1163, 1188, 1235, 1274, 1308, 1388, 1471, 1604, 1663, 1692, 3291, 3296, 3555, 3652
Zero-point energy: 2.513 eV
Entropy at 298.15 K (vibrations below 60 cm^-1 counted as 60): 382.4 J/(mol K)
Rotational constants (GHz): 2.204, 1.149, 0.870

## Nc1cocc1Cl, C4H4ClNO

Vibrational wavenumbers, cm⁻¹: 185, 207, 220, 328, 412, 507, 593, 629, 677, 703, 748, 781, 881, 1064, 1096, 1138, 1218, 1257, 1327, 1451, 1574, 1647, 1678, 3292, 3298, 3552, 3653
Zero-point energy: 2.115 eV
Entropy at 298.15 K (vibrations below 60 cm^-1 counted as 60): 333.5 J/(mol K)
Rotational constants (GHz): 3.622, 2.030, 1.303